Calculated reaction enthalpies from bond strengths (gas phase, 298.15 K, bond dissociation enthalpies in kcal/mol, ±0.5 kcal/mol)

CC#CCCOC(C)=O + CCl → C + CC#CCC(Cl)OC(C)=O: ΔH -6.3 kcal/mol
  broken: H-C in CC#CCCOC(C)=O 99.1, C-Cl in CCl 83.6
  formed: H-C in C 104.7, C-Cl in CC#CCC(Cl)OC(C)=O 84.3

CC#CC1=CC1SC + ClCl → CSC1C=C1Cl + CC#CCl: ΔH -5.2 kcal/mol
  broken: C-C in CC#CC1=CC1SC 135.3, Cl-Cl in ClCl 57.8
  formed: C-Cl in CSC1C=C1Cl 88.6, C-Cl in CC#CCl 109.7

N#CC1CCC(C=O)C1 + O → O=CC1CCC(O)C1 + C#N: ΔH 15.9 kcal/mol
  broken: C-C in N#CC1CCC(C=O)C1 118.0, O-H in O 118.6
  formed: C-O in O=CC1CCC(O)C1 94.4, C-H in C#N 126.3